Computed vibrations (isolated molecules, harmonic)

**CC[SiH2]OCS, C3H10OSSi**

Frequencies (harmonic, cm-1): 23, 62, 88, 131, 183, 218, 268, 293, 421, 589, 641, 699, 729, 750, 783, 801, 898, 980, 986, 1001, 1054, 1062, 1135, 1268, 1280, 1291, 1362, 1418, 1452, 1493, 1512, 1516, 2200, 2248, 2701, 3030, 3038, 3057, 3073, 3110, 3119, 3130
Zero-point energy: 3.415 eV
Entropy at 298.15 K (vibrations below 60 cm^-1 counted as 60): 399.3 J/(mol K)
Rotational constants (GHz): 6.696, 0.943, 0.870

**CC[SiH2]OCSC, C4H12OSSi**

Frequencies (harmonic, cm-1): 45, 61, 67, 113, 132, 148, 192, 198, 277, 304, 427, 518, 688, 707, 732, 750, 784, 799, 897, 914, 969, 980, 983, 995, 1031, 1034, 1119, 1264, 1268, 1288, 1344, 1365, 1417, 1461, 1474, 1489, 1492, 1510, 1516, 2222, 2250, 3032, 3035, 3038, 3049, 3082, 3106, 3107, 3111, 3139, 3154
Zero-point energy: 4.220 eV
Entropy at 298.15 K (vibrations below 60 cm^-1 counted as 60): 432.7 J/(mol K)
Rotational constants (GHz): 2.693, 1.006, 0.842